Proton affinities (computed, isolated molecules, 298.15 K, machine-learned potential, ±1.9 kJ/mol)

CN(C)N1CCCCC1

ion formed: atom, proton affinity (kJ/mol)
- CN(C)[NH+]1CCCCC1: N, 965.9
- C[NH+](C)N1CCCCC1: N, 958.3

O=Cc1cnco1

- O=Cc1c[nH+]co1: N, 846.2
- [OH+]=Cc1cnco1: O, 804.4

O=C=CS

- O=C=C[SH2+]: S, 743.1
- [OH+]=C=CS: O, 647.6

CCC1CN(N)CCO1

- CCC1C[NH+](N)CCO1: N, 929.8
- CCC1CN([NH3+])CCO1: N, 896.0